Bonds broken and formed, calculated (isolated molecules, 298.15 K, bond dissociation enthalpies in kcal/mol, machine-learned potential, ±0.6 kcal/mol)

C#CCC(=C)COC=C + CCl -> C=COCC(=C)CC + C#CCl: ΔH 9.3 kcal/mol
  broken: C-C in C#CCC(=C)COC=C 112.2, C-Cl in CCl 83.6
  formed: C-C in C=COCC(=C)CC 76.9, C-Cl in C#CCl 109.6

C=C(Br)COC=Cc1ccc(C#N)cc1 + N -> N#Cc1ccc(C=CN)cc1 + C=C(Br)CO: ΔH -0.8 kcal/mol
  broken: C-O in C=C(Br)COC=Cc1ccc(C#N)cc1 100.7, N-H in N 107.2
  formed: C-N in N#Cc1ccc(C=CN)cc1 103.3, O-H in C=C(Br)CO 105.4